Computed positions (bohr) and forces (hartree/bohr, ±0.00018), distorted molecules. Atoms in the order of the SMILES, hydrogens last

CS(=O)(=O)/C=C/OCCc1ccccc1

Energy above the relaxed shape: 0.0056 hartree

atom x y z Fx Fy Fz
C1 2.287 8.390 3.898 -0.0361 -0.0568 -0.0200
S2 4.521 5.916 3.684 -0.0013 -0.0018 -0.0003
O3 6.305 6.610 1.770 0.0002 0.0003 -0.0001
O4 5.356 5.355 6.202 0.0001 0.0003 0.0001
C5 2.780 3.361 2.563 0.0002 0.0000 0.0000
C6 2.303 1.449 4.155 0.0002 0.0000 -0.0004
O7 1.103 -0.706 3.634 -0.0003 0.0001 -0.0004
C8 0.234 -1.020 1.098 0.0005 -0.0001 0.0006
C9 -1.068 -3.562 0.927 -0.0009 0.0003 -0.0002
C10 -2.019 -4.005 -1.716 -0.0002 0.0004 0.0009
C11 -0.491 -5.178 -3.511 0.0006 -0.0005 -0.0002
C12 -1.331 -5.513 -5.977 -0.0005 0.0001 -0.0004
C13 -3.719 -4.669 -6.680 0.0002 0.0001 0.0000
C14 -5.258 -3.492 -4.905 0.0005 -0.0001 0.0006
C15 -4.408 -3.162 -2.439 -0.0003 -0.0001 -0.0010
H16 0.867 7.892 5.293 -0.0003 -0.0009 -0.0008
H17 3.255 9.920 4.442 0.0376 0.0600 0.0213
H18 1.449 8.700 2.050 -0.0005 -0.0011 -0.0001
H19 2.283 3.419 0.587 0.0000 0.0000 0.0002
H20 2.933 1.537 6.095 0.0000 0.0000 0.0003
H21 -1.071 0.510 0.628 -0.0003 0.0002 0.0000
H22 1.844 -0.927 -0.191 0.0002 0.0000 -0.0001
H23 0.265 -5.032 1.471 0.0004 -0.0003 0.0002
H24 -2.629 -3.602 2.272 0.0003 -0.0001 -0.0002
H25 1.364 -5.851 -2.967 0.0000 0.0001 -0.0001
H26 -0.128 -6.436 -7.346 0.0000 0.0000 0.0001
H27 -4.378 -4.933 -8.595 0.0000 0.0000 0.0000
H28 -7.119 -2.839 -5.434 -0.0001 0.0000 -0.0001
H29 -5.617 -2.256 -1.059 0.0000 0.0000 0.0002

C/C(C=O)=C\Cl

Energy above the relaxed shape: 0.0271 hartree

atom x y z Fx Fy Fz
C1 0.573 1.994 1.493 -0.0390 0.0210 -0.0553
C2 -0.070 -0.395 0.022 0.0541 0.1389 -0.0645
C3 0.363 -0.109 -2.843 -0.0131 -0.0606 0.0230
O4 1.135 1.685 -3.898 0.0152 0.0459 -0.0129
C5 -0.988 -2.462 0.671 -0.0361 -0.0794 0.0644
Cl6 -1.767 -3.048 3.857 0.0012 -0.0059 -0.0164
H7 0.027 1.763 3.341 -0.0027 -0.0036 0.0466
H8 -0.568 3.741 0.755 0.0159 -0.0361 0.0078
H9 2.471 2.585 1.197 0.0176 -0.0029 0.0028
H10 -0.033 -1.857 -3.998 -0.0024 0.0048 0.0105
H11 -1.148 -3.926 -0.665 -0.0107 -0.0223 -0.0059

CC#C[C@@H]1C[C@H]1/C=C\[SiH3]

Energy above the relaxed shape: 0.0943 hartree

atom x y z Fx Fy Fz
C1 0.308 -3.732 -6.659 -0.1049 -0.0305 0.0709
C2 -0.349 -2.895 -3.986 0.0157 0.0090 0.0029
C3 -0.767 -2.183 -1.826 -0.0007 0.0106 -0.0384
C4 -1.458 -0.889 0.439 0.0297 -0.0181 0.0941
C5 -4.069 -0.063 1.228 0.0468 0.0143 -0.0158
C6 -1.559 1.919 1.103 -0.1308 -0.0977 -0.2123
C7 -1.048 3.229 3.100 0.1189 0.0703 0.1397
C8 1.415 3.037 4.039 -0.0295 -0.0113 -0.0074
Si9 4.136 1.124 2.673 -0.0069 0.0538 -0.0168
H10 1.840 -2.933 -7.394 0.0617 0.0350 -0.0286
H11 -1.504 -3.271 -7.633 0.0209 -0.0063 -0.0066
H12 0.453 -5.772 -6.445 0.0040 -0.0013 -0.0125
H13 -0.451 -1.678 2.165 -0.0124 -0.0053 -0.0220
H14 -4.809 -0.405 3.036 0.0024 -0.0086 0.0241
H15 -5.451 -0.245 -0.186 -0.0128 0.0134 -0.0209
H16 -1.990 2.813 -0.779 0.0080 0.0082 0.0219
H17 -2.226 4.672 3.912 -0.0101 -0.0011 -0.0003
H18 1.871 4.046 5.733 0.0016 0.0094 0.0078
H19 4.464 -1.255 3.765 0.0006 -0.0324 0.0098
H20 6.374 2.680 3.507 -0.0050 -0.0067 -0.0061
H21 3.935 1.144 -0.201 0.0028 -0.0046 0.0166